Calculated conformers (isolated molecules, atoms numbered as in the SMILES, hydrogens last, machine-learned potential, ±0.4 kJ/mol):

CC(C)(C)CC(=O)NCCN:

conformer: shape, relative energy (kJ/mol)
1: C1-C2-C5-C6 69°; C2-C5-C6-O7 -70°; C5-C6-N8-C9 -176°; C6-N8-C9-C10 141°; N8-C9-C10-N11 56°, 0.0
2: C1-C2-C5-C6 178°; C2-C5-C6-O7 -81°; C5-C6-N8-C9 -170°; C6-N8-C9-C10 87°; N8-C9-C10-N11 62°, 1.6
3: C1-C2-C5-C6 -178°; C2-C5-C6-O7 84°; C5-C6-N8-C9 172°; C6-N8-C9-C10 -89°; N8-C9-C10-N11 52°, 3.0
4: C1-C2-C5-C6 -55°; C2-C5-C6-O7 -73°; C5-C6-N8-C9 -176°; C6-N8-C9-C10 -100°; N8-C9-C10-N11 59°, 5.1

COCCC[C@H](Cl)CO:

1: C1-O2-C3-C4 -179°; O2-C3-C4-C5 -52°; C3-C4-C5-C6 -53°; C4-C5-C6-Cl7 -59°; C5-C6-C8-O9 -176°, 0.0
2: C1-O2-C3-C4 -180°; O2-C3-C4-C5 -60°; C3-C4-C5-C6 -173°; C4-C5-C6-Cl7 -62°; C5-C6-C8-O9 -177°, 3.2
3: C1-O2-C3-C4 179°; O2-C3-C4-C5 62°; C3-C4-C5-C6 -81°; C4-C5-C6-Cl7 -67°; C5-C6-C8-O9 -179°, 4.4
4: C1-O2-C3-C4 -178°; O2-C3-C4-C5 -74°; C3-C4-C5-C6 59°; C4-C5-C6-Cl7 -174°; C5-C6-C8-O9 -62°; hydrogen bond O9-H···O2 1.94 Å, 4.9
5: C1-O2-C3-C4 -180°; O2-C3-C4-C5 53°; C3-C4-C5-C6 53°; C4-C5-C6-Cl7 -178°; C5-C6-C8-O9 -178°, 5.9